Computed conformers (gas phase, atoms numbered as in the SMILES, hydrogens last, ±0.1 kcal/mol)

**O=C([C@H](CCO)c1nn[nH]n1)[C@@]12CCCCC[C@@H]1CCCC2**

{"conformer": "1", "shape": "O1-C2-C3-C4 43°; C2-C3-C4-C5 -77°; C3-C4-C5-O6 78°; C4-C5-O6-H28 -48°; C2-C3-C7-N8 -132°; C2 on C12 axial; C13 on C12 equatorial; C17 on C18 axial; hydrogen bond O6-H···O1 1.85 Å", "relative_energy_kcal_per_mol": 0.00}
{"conformer": "2", "shape": "O1-C2-C3-C4 36°; C2-C3-C4-C5 176°; C3-C4-C5-O6 -178°; C4-C5-O6-H28 -177°; C2-C3-C7-N8 -118°; C2 on C12 axial; C13 on C12 equatorial; C17 on C18 axial", "relative_energy_kcal_per_mol": 0.96}
{"conformer": "3", "shape": "O1-C2-C3-C4 -3°; C2-C3-C4-C5 171°; C3-C4-C5-O6 65°; C4-C5-O6-H28 54°; C2-C3-C7-N8 69°; C2 on C12 axial; C13 on C12 equatorial; C17 on C18 axial", "relative_energy_kcal_per_mol": 3.05}
{"conformer": "4", "shape": "O1-C2-C3-C4 -6°; C2-C3-C4-C5 -71°; C3-C4-C5-O6 172°; C4-C5-O6-H28 -67°; C2-C3-C7-N8 -113°; C2 on C12 axial; C13 on C12 equatorial; C17 on C18 axial", "relative_energy_kcal_per_mol": 4.41}
{"conformer": "5", "shape": "O1-C2-C3-C4 44°; C2-C3-C4-C5 172°; C3-C4-C5-O6 -62°; C4-C5-O6-H28 -70°; C2-C3-C7-N8 -109°", "relative_energy_kcal_per_mol": 4.59}

**O=C([C@H](Cl)NO)N(CCO)c1ccccc1OC(F)(F)F**

{"conformer": "1", "shape": "O1-C2-C3-Cl4 93°; C2-C3-N5-O6 172°; C3-N5-O6-H24 -54°; O1-C2-N7-C8 0°; C2-N7-C8-C9 88°", "relative_energy_kcal_per_mol": 0.00}
{"conformer": "2", "shape": "O1-C2-C3-Cl4 94°; C2-C3-N5-O6 -67°; C3-N5-O6-H24 -118°; O1-C2-N7-C8 177°; C2-N7-C8-C9 -94°", "relative_energy_kcal_per_mol": 0.28}
{"conformer": "3", "shape": "O1-C2-C3-Cl4 71°; C2-C3-N5-O6 70°; C3-N5-O6-H24 -56°; O1-C2-N7-C8 -2°; C2-N7-C8-C9 -63°; hydrogen bond O6-H···O1 1.94 Å; hydrogen bond O10-H···O1 1.97 Å", "relative_energy_kcal_per_mol": 1.82}
{"conformer": "4", "shape": "O1-C2-C3-Cl4 106°; C2-C3-N5-O6 -70°; C3-N5-O6-H24 99°; O1-C2-N7-C8 0°; C2-N7-C8-C9 -76°", "relative_energy_kcal_per_mol": 2.46}
{"conformer": "5", "shape": "O1-C2-C3-Cl4 94°; C2-C3-N5-O6 -72°; C3-N5-O6-H24 -122°; O1-C2-N7-C8 -2°; C2-N7-C8-C9 120°", "relative_energy_kcal_per_mol": 3.44}

**O=C(C(F)(F)F)C1(S(=O)(=O)c2nnon2)CC1**

{"conformer": "1", "shape": "O1-C2-C3-F4 -7°; O1-C2-C7-S8 -27°; C2-C7-S8-O9 175°; C7-S8-C11-N12 48°", "relative_energy_kcal_per_mol": 0.00}
{"conformer": "2", "shape": "O1-C2-C3-F4 -112°; O1-C2-C7-S8 26°; C2-C7-S8-O9 51°; C7-S8-C11-N12 126°", "relative_energy_kcal_per_mol": 0.29}
{"conformer": "3", "shape": "O1-C2-C3-F4 -129°; O1-C2-C7-S8 -136°; C2-C7-S8-O9 37°; C7-S8-C11-N12 -61°", "relative_energy_kcal_per_mol": 1.73}
{"conformer": "4", "shape": "O1-C2-C3-F4 47°; O1-C2-C7-S8 109°; C2-C7-S8-O9 175°; C7-S8-C11-N12 -74°", "relative_energy_kcal_per_mol": 2.37}

**O=C([C@H](O)Cn1cncc1O)[C@H]1CCCS[C@H]2CCN[C@@H]21**

{"conformer": "1", "shape": "O1-C2-C3-O4 -161°; C2-C3-O4-H23 40°; C2-C3-C5-N6 55°; C3-C5-N6-C7 -104°; C9-C10-O11-H28 140°; hydrogen bond O4-H···N20 1.73 Å; hydrogen bond O11-H···O4 1.79 Å", "relative_energy_kcal_per_mol": 0.00}
{"conformer": "2", "shape": "O1-C2-C3-O4 -154°; C2-C3-O4-H23 43°; C2-C3-C5-N6 57°; C3-C5-N6-C7 -100°; C9-C10-O11-H28 135°; hydrogen bond O4-H···N20 1.78 Å; hydrogen bond O11-H···O4 1.81 Å", "relative_energy_kcal_per_mol": 1.35}
{"conformer": "3", "shape": "O1-C2-C3-O4 -153°; C2-C3-O4-H23 35°; C2-C3-C5-N6 57°; C3-C5-N6-C7 -100°; C9-C10-O11-H28 137°; hydrogen bond O4-H···N20 1.77 Å; hydrogen bond O11-H···O4 1.79 Å", "relative_energy_kcal_per_mol": 2.88}
{"conformer": "4", "shape": "O1-C2-C3-O4 11°; C2-C3-O4-H23 -9°; C2-C3-C5-N6 -72°; C3-C5-N6-C7 108°; C9-C10-O11-H28 10°; hydrogen bond O4-H···O1 1.96 Å", "relative_energy_kcal_per_mol": 6.88}
{"conformer": "5", "shape": "O1-C2-C3-O4 -148°; C2-C3-O4-H23 39°; C2-C3-C5-N6 59°; C3-C5-N6-C7 68°; C9-C10-O11-H28 15°; hydrogen bond O4-H···N20 1.88 Å", "relative_energy_kcal_per_mol": 7.33}

**O=C([C@H](O)Cn1cncc1O)[C@H]1CCCS[C@@H]2CCN[C@H]21**

{"conformer": "1", "shape": "O1-C2-C3-O4 19°; C2-C3-O4-H23 -22°; C2-C3-C5-N6 58°; C3-C5-N6-C7 79°; C9-C10-O11-H28 -80°; hydrogen bond O4-H···O1 2.04 Å; hydrogen bond O11-H···N20 1.72 Å", "relative_energy_kcal_per_mol": 0.00}
{"conformer": "2", "shape": "O1-C2-C3-O4 21°; C2-C3-O4-H23 -19°; C2-C3-C5-N6 -68°; C3-C5-N6-C7 -72°; C9-C10-O11-H28 72°; hydrogen bond O4-H···O1 2.03 Å; hydrogen bond O11-H···N20 1.79 Å", "relative_energy_kcal_per_mol": 0.14}
{"conformer": "3", "shape": "O1-C2-C3-O4 -159°; C2-C3-O4-H23 46°; C2-C3-C5-N6 54°; C3-C5-N6-C7 67°; C9-C10-O11-H28 0°; hydrogen bond O4-H···N20 1.86 Å", "relative_energy_kcal_per_mol": 2.43}
{"conformer": "4", "shape": "O1-C2-C3-O4 6°; C2-C3-O4-H23 -5°; C2-C3-C5-N6 -172°; C3-C5-N6-C7 105°; C9-C10-O11-H28 -137°; hydrogen bond O4-H···O1 1.94 Å; hydrogen bond O11-H···O4 1.86 Å", "relative_energy_kcal_per_mol": 3.54}
{"conformer": "5", "shape": "O1-C2-C3-O4 -162°; C2-C3-O4-H23 49°; C2-C3-C5-N6 -173°; C3-C5-N6-C7 -81°; C9-C10-O11-H28 -5°; hydrogen bond O4-H···N20 1.88 Å", "relative_energy_kcal_per_mol": 5.50}

**O=C([C@H](O)Cn1cncc1O)[C@H]1CCCS[C@@H]2CCN[C@@H]21**

{"conformer": "1", "shape": "O1-C2-C3-O4 -172°; C2-C3-O4-H23 52°; C2-C3-C5-N6 46°; C3-C5-N6-C7 78°; C9-C10-O11-H28 -120°; hydrogen bond O4-H···N20 1.84 Å; hydrogen bond O11-H···O1 2.01 Å", "relative_energy_kcal_per_mol": 0.00}
{"conformer": "2", "shape": "O1-C2-C3-O4 13°; C2-C3-O4-H23 -10°; C2-C3-C5-N6 67°; C3-C5-N6-C7 -104°; C9-C10-O11-H28 134°; hydrogen bond O4-H···O1 1.96 Å; hydrogen bond O11-H···O4 1.91 Å", "relative_energy_kcal_per_mol": 1.12}
{"conformer": "3", "shape": "O1-C2-C3-O4 -158°; C2-C3-O4-H23 44°; C2-C3-C5-N6 51°; C3-C5-N6-C7 62°; C9-C10-O11-H28 -5°; hydrogen bond O4-H···N20 1.92 Å", "relative_energy_kcal_per_mol": 1.85}
{"conformer": "4", "shape": "O1-C2-C3-O4 -153°; C2-C3-O4-H23 40°; C2-C3-C5-N6 -175°; C3-C5-N6-C7 104°; C9-C10-O11-H28 -134°; hydrogen bond O4-H···N20 1.78 Å; hydrogen bond O11-H···O4 1.84 Å", "relative_energy_kcal_per_mol": 2.03}
{"conformer": "5", "shape": "O1-C2-C3-O4 11°; C2-C3-O4-H23 -9°; C2-C3-C5-N6 -170°; C3-C5-N6-C7 106°; C9-C10-O11-H28 -138°; hydrogen bond O4-H···O1 1.97 Å; hydrogen bond O11-H···O4 1.86 Å", "relative_energy_kcal_per_mol": 2.11}